Geometry (calculated, gas phase, Å, at the energy minimum)

CN(/C=C\C(F)F)Cc1ccc(C(F)(F)F)cc1, C12H12F5N:

30
CN(/C=C\C(F)F)Cc1ccc(C(F)(F)F)cc1 C12H12F5N
C -1.871 -0.887 -2.365
N -2.011 -0.125 -1.143
C -2.336 1.201 -1.213
C -2.287 2.188 -0.295
C -1.761 2.149 1.089
F -2.708 1.713 1.990
F -1.436 3.413 1.476
C -1.537 -0.761 0.058
C -0.036 -0.725 0.262
C 0.539 -1.550 1.231
C 1.904 -1.521 1.466
C 2.712 -0.661 0.724
C 4.192 -0.669 0.963
F 4.773 -1.749 0.419
F 4.794 0.403 0.443
F 4.481 -0.697 2.270
C 2.155 0.161 -0.244
C 0.782 0.128 -0.471
H -2.402 -0.385 -3.170
H -2.303 -1.879 -2.232
H -0.824 -1.007 -2.661
H -2.732 1.472 -2.184
H -2.696 3.143 -0.590
H -0.879 1.528 1.236
H -2.040 -0.312 0.916
H -1.855 -1.806 0.027
H -0.089 -2.217 1.807
H 2.343 -2.157 2.221
H 2.784 0.830 -0.812
H 0.346 0.780 -1.216

Rotational constants (GHz): 0.676, 0.200, 0.179

CS(=O)(=O)/C(O)=C\C(=O)CCF, C6H9FO4S:

21
CS(=O)(=O)/C(O)=C\C(=O)CCF C6H9FO4S
C -2.252 -1.193 -1.205
S -1.917 -1.362 0.512
O -3.188 -1.488 1.188
O -0.897 -2.333 0.731
C -1.365 0.268 1.090
O -2.270 0.825 1.898
C -0.181 0.855 0.852
C 0.877 0.336 -0.030
O 0.668 -0.457 -0.927
C 2.279 0.834 0.262
C 3.179 0.757 -0.943
F 2.786 1.724 -1.860
H -2.722 -2.131 -1.493
H -1.314 -1.033 -1.723
H -2.945 -0.366 -1.336
H -2.994 0.179 1.999
H 0.011 1.778 1.384
H 2.251 1.854 0.646
H 2.680 0.203 1.060
H 4.214 0.962 -0.675
H 3.101 -0.212 -1.429

Rotational constants (GHz): 1.745, 0.424, 0.387

C/C=C(\O)CC(C)C, C7H14O:

22
C/C=C(\O)CC(C)C C7H14O
C 0.703 -1.001 -3.178
C 0.489 -0.048 -2.046
C 0.842 -0.279 -0.780
O 1.439 -1.476 -0.452
C 0.620 0.668 0.355
C -0.331 0.141 1.438
C -1.714 -0.133 0.866
C -0.402 1.133 2.591
H -0.247 -1.307 -3.617
H 1.225 -1.893 -2.841
H 1.291 -0.540 -3.972
H 0.010 0.900 -2.251
H 1.673 -1.459 0.477
H 1.586 0.907 0.815
H 0.221 1.602 -0.044
H 0.069 -0.801 1.829
H -1.672 -0.851 0.049
H -2.149 0.790 0.477
H -2.382 -0.522 1.634
H 0.583 1.314 3.023
H -1.057 0.768 3.382
H -0.797 2.090 2.245

Rotational constants (GHz): 4.003, 1.026, 0.965

C#C[C@@]1(NO)[C@@H](/C(=N\c2cnsn2)NO)SC1(Cl)Cl, C8H7Cl2N5O2S2:

26
C#C[C@@]1(NO)[C@@H](/C(=N\c2cnsn2)NO)SC1(Cl)Cl C8H7Cl2N5O2S2
C -2.546 0.216 0.837
C -1.626 -0.529 0.620
C -0.496 -1.392 0.313
N -0.825 -2.085 -0.922
O 0.365 -2.626 -1.496
C 0.900 -0.661 0.290
C 0.881 0.765 0.759
N 0.638 1.828 0.050
C 0.338 1.789 -1.292
C 0.461 2.964 -2.100
N 0.121 2.795 -3.358
S -0.340 1.239 -3.521
N -0.116 0.747 -1.979
N 1.173 0.978 2.048
O 0.982 2.253 2.544
S 1.638 -1.877 1.434
C -0.096 -2.392 1.476
Cl -0.871 -2.034 3.032
Cl -0.369 -4.100 1.128
H -3.361 0.866 1.040
H -1.082 -1.352 -1.577
H 0.257 -3.571 -1.354
H 1.340 -0.729 -0.700
H 0.806 3.921 -1.742
H 1.092 0.254 2.743
H 0.734 2.734 1.727

Rotational constants (GHz): 0.453, 0.209, 0.172

C#C[C@@]1(NO)[C@H](/C(=N/c2cnsn2)NO)SC1(Cl)Cl, C8H7Cl2N5O2S2:

26
C#C[C@@]1(NO)[C@H](/C(=N/c2cnsn2)NO)SC1(Cl)Cl C8H7Cl2N5O2S2
C 0.172 -2.571 -2.589
C -0.038 -2.295 -1.436
C -0.260 -1.956 -0.038
N 0.982 -1.825 0.726
O 1.860 -0.986 -0.026
C -1.170 -0.706 0.206
C -0.466 0.597 0.453
N -0.520 1.458 -0.502
C -0.068 2.758 -0.425
C -0.135 3.607 -1.573
N 0.243 4.846 -1.356
S 0.661 4.954 0.215
N 0.370 3.408 0.652
N 0.118 0.712 1.688
O 1.407 1.269 1.740
S -1.963 -1.510 1.652
C -1.220 -2.906 0.763
Cl -2.389 -3.712 -0.292
Cl -0.447 -4.127 1.774
H 0.355 -2.815 -3.606
H 1.437 -2.733 0.722
H 2.034 -0.246 0.572
H -1.876 -0.579 -0.609
H -0.470 3.287 -2.547
H 0.148 -0.160 2.201
H 1.234 2.229 1.634

Rotational constants (GHz): 0.634, 0.140, 0.136

C#C[C@@]1(NO)[C@H](/C(=N\c2cnsn2)NO)SC1(Cl)Cl, C8H7Cl2N5O2S2:

26
C#C[C@@]1(NO)[C@H](/C(=N\c2cnsn2)NO)SC1(Cl)Cl C8H7Cl2N5O2S2
C -1.706 -0.256 2.981
C -0.771 -0.390 2.235
C 0.323 -0.537 1.277
N 0.150 -1.634 0.346
O -0.026 -2.822 1.121
C 0.575 0.819 0.533
C 0.903 0.731 -0.939
N 0.060 0.797 -1.925
C -1.300 0.854 -1.723
C -2.178 1.545 -2.614
N -3.449 1.462 -2.287
S -3.541 0.548 -0.939
N -1.949 0.241 -0.740
N 2.199 0.679 -1.274
O 2.499 0.435 -2.602
S 1.980 1.210 1.641
C 1.720 -0.547 2.008
Cl 2.919 -1.588 1.194
Cl 1.730 -0.948 3.713
H -2.524 -0.151 3.650
H -0.752 -1.482 -0.101
H 0.763 -3.327 0.905
H -0.256 1.503 0.671
H -1.863 2.102 -3.483
H 2.887 0.302 -0.642
H 1.608 0.454 -3.006

Rotational constants (GHz): 0.442, 0.211, 0.171